Computed conformers (gas phase, atoms numbered as in the SMILES, hydrogens last, machine-learned potential, ±0.4 kJ/mol)

C[C@H]1C[C@@H]2S[C@H](B(O)O)C[C@H]12

conformer	shape	energy above the lowest (kJ/mol)
1	S5-C6-B7-O8 -128°; C6-B7-O8-H20 180°; C6-B7-O9-H21 -3°	0.00
2	S5-C6-B7-O8 -29°; C6-B7-O8-H20 6°; C6-B7-O9-H21 -4°	1.20
3	S5-C6-B7-O8 -100°; C6-B7-O8-H20 177°; C6-B7-O9-H21 -177°	13.69
4	S5-C6-B7-O8 -106°; C6-B7-O8-H20 179°; C6-B7-O9-H21 -177°	16.09

COB(O)c1cccc(C#N)c1

conformer	shape	energy above the lowest (kJ/mol)
1	C1-O2-B3-O4 0°; O2-B3-O4-H16 0°; O2-B3-C5-C6 180°	0.00
2	C1-O2-B3-O4 0°; O2-B3-O4-H16 0°; O2-B3-C5-C6 0°	0.26
3	C1-O2-B3-O4 -171°; O2-B3-O4-H16 2°; O2-B3-C5-C6 -149°	5.67

C=Cc1cccc(NC(=O)CC(C)(C)C)c1

conformer	shape	energy above the lowest (kJ/mol)
1	C1-C2-C3-C4 176°; C6-C7-N8-C9 -172°; C7-N8-C9-O10 -5°; N8-C9-C11-C12 -97°; C9-C11-C12-C13 179°	0.00
2	C1-C2-C3-C4 -3°; C6-C7-N8-C9 -172°; C7-N8-C9-O10 -4°; N8-C9-C11-C12 -99°; C9-C11-C12-C13 -63°	1.11
3	C1-C2-C3-C4 0°; C6-C7-N8-C9 8°; C7-N8-C9-O10 -4°; N8-C9-C11-C12 -99°; C9-C11-C12-C13 -63°	1.28
4	C1-C2-C3-C4 -174°; C6-C7-N8-C9 -3°; C7-N8-C9-O10 3°; N8-C9-C11-C12 104°; C9-C11-C12-C13 -56°	1.39
5	C1-C2-C3-C4 166°; C6-C7-N8-C9 6°; C7-N8-C9-O10 -4°; N8-C9-C11-C12 -100°; C9-C11-C12-C13 -61°	1.51

C#CCC[C@H](Cl)CC#C

conformer	shape	energy above the lowest (kJ/mol)
1	C2-C3-C4-C5 -61°; C3-C4-C5-Cl6 -64°; C4-C5-C7-C8 -65°	0.00
2	C2-C3-C4-C5 -61°; C3-C4-C5-Cl6 -65°; C4-C5-C7-C8 55°	2.67
3	C2-C3-C4-C5 55°; C3-C4-C5-Cl6 179°; C4-C5-C7-C8 51°	3.35
4	C2-C3-C4-C5 -61°; C3-C4-C5-Cl6 -64°; C4-C5-C7-C8 -175°	4.44
5	C2-C3-C4-C5 -175°; C3-C4-C5-Cl6 -61°; C4-C5-C7-C8 -173°	7.23

18
C#CCC[C@H](Cl)CC#C conformer 1, 0.00 kJ/mol
C 3.0667 -0.5509 -0.7070
C 2.3360 0.3751 -0.4586
C 1.4140 1.4664 -0.1485
C 0.0559 0.9534 0.3314
C -0.6680 0.1034 -0.6927
Cl -1.0668 1.0960 -2.1386
C -1.9707 -0.4883 -0.1607
C -1.7242 -1.4340 0.9262
C -1.4929 -2.2163 1.8130
H 3.7239 -1.3545 -0.9277
H 1.2818 2.0878 -1.0345
H 1.8538 2.0968 0.6245
H 0.1951 0.3414 1.2243
H -0.5774 1.8007 0.6000
H -0.0170 -0.6890 -1.0558
H -2.6170 0.3198 0.1856
H -2.4918 -0.9949 -0.9720
H -1.3014 -2.9127 2.5910

18
C#CCC[C@H](Cl)CC#C conformer 2, 2.67 kJ/mol
C -0.3395 -1.5693 -3.1703
C 0.2580 -1.5645 -2.1231
C 0.9460 -1.5269 -0.8335
C 0.1837 -0.7016 0.2030
C 0.0064 0.7504 -0.1937
Cl 1.6065 1.5635 -0.2760
C -0.9092 1.5208 0.7521
C -0.5001 1.4522 2.1530
C -0.1657 1.3817 3.3082
H -0.8489 -1.5871 -4.1014
H 1.9443 -1.1104 -0.9699
H 1.0688 -2.5451 -0.4644
H -0.8126 -1.1286 0.3424
H 0.6993 -0.7468 1.1619
H -0.3967 0.8173 -1.2021
H -0.9572 2.5623 0.4363
H -1.9134 1.1024 0.6513
H 0.1301 1.3296 4.3262

18
C#CCC[C@H](Cl)CC#C conformer 3, 3.35 kJ/mol
C -2.6896 -0.2265 1.8082
C -2.1471 -0.0201 0.7515
C -1.4532 0.2405 -0.5090
C -0.2191 1.1327 -0.3365
C 0.7641 0.5849 0.6818
Cl 2.1764 1.6874 0.7622
C 1.2381 -0.8377 0.3947
C 1.7320 -1.0257 -0.9667
C 2.1167 -1.1729 -2.0990
H -3.1821 -0.4090 2.7307
H -2.1419 0.7225 -1.2028
H -1.1668 -0.7084 -0.9649
H 0.2846 1.2266 -1.2981
H -0.5258 2.1284 -0.0191
H 0.3249 0.6021 1.6762
H 0.3987 -1.5139 0.5716
H 2.0171 -1.1015 1.1088
H 2.4728 -1.3094 -3.0897

18
C#CCC[C@H](Cl)CC#C conformer 4, 4.44 kJ/mol
C 3.2062 -0.9318 -0.2000
C 2.3788 -0.7832 0.6639
C 1.3360 -0.6044 1.6724
C -0.0660 -0.7080 1.0711
C -0.3579 0.3466 0.0209
Cl -0.3288 1.9759 0.7740
C -1.7130 0.1190 -0.6381
C -1.9821 1.0374 -1.7398
C -2.1825 1.7934 -2.6555
H 3.9476 -1.0592 -0.9486
H 1.4587 0.3673 2.1507
H 1.4525 -1.3624 2.4470
H -0.1783 -1.6864 0.5984
H -0.8080 -0.6340 1.8676
H 0.4278 0.3628 -0.7317
H -1.7330 -0.9065 -1.0137
H -2.4962 0.2059 0.1167
H -2.3618 2.4674 -3.4554

CC(=O)N[C@]1(C=O)C[N@]1CN

conformer	shape	energy above the lowest (kJ/mol)
1	C1-C2-N4-C5 163°; C2-N4-C5-C6 -60°; N4-C5-C6-O7 -15°; C8-N9-C10-N11 -166°; N9-C10-N11-H21 59°; hydrogen bond N11-H···O3 2.14 Å	0.00
2	C1-C2-N4-C5 -168°; C2-N4-C5-C6 145°; N4-C5-C6-O7 -1°; C8-N9-C10-N11 -155°; N9-C10-N11-H21 65°	3.20
3	C1-C2-N4-C5 162°; C2-N4-C5-C6 -62°; N4-C5-C6-O7 -15°; C8-N9-C10-N11 90°; N9-C10-N11-H21 55°	8.95
4	C1-C2-N4-C5 -173°; C2-N4-C5-C6 70°; N4-C5-C6-O7 -178°; C8-N9-C10-N11 -141°; N9-C10-N11-H21 -57°; hydrogen bond N4-H···N11 2.29 Å	14.37
5	C1-C2-N4-C5 19°; C2-N4-C5-C6 73°; N4-C5-C6-O7 -10°; C8-N9-C10-N11 -161°; N9-C10-N11-H21 70°	20.00

CC(=O)N[C@]1(C=O)C[N@@]1CN

conformer	shape	energy above the lowest (kJ/mol)
1	C1-C2-N4-C5 175°; C2-N4-C5-C6 61°; N4-C5-C6-O7 -166°; C8-N9-C10-N11 143°; N9-C10-N11-H21 -166°	0.00
2	C1-C2-N4-C5 173°; C2-N4-C5-C6 60°; N4-C5-C6-O7 -168°; C8-N9-C10-N11 -91°; N9-C10-N11-H21 -51°	1.37
3	C1-C2-N4-C5 173°; C2-N4-C5-C6 66°; N4-C5-C6-O7 177°; C8-N9-C10-N11 -7°; N9-C10-N11-H21 -148°; hydrogen bond N11-H···O7 2.18 Å	8.83